Electron affinities of radicals, calculated (isolated molecules, 298.15 K, ±1.9 kJ/mol)

radical: anion, electron affinity (kJ/mol)
- [O]c1cccc(F)c1: [O-]c1cccc(F)c1, 245.2
- CC(C)(C)[CH]C(=O)C=CCC#N: CC(C)(C)[CH-]C(=O)C=CCC#N, 242.0
- CC(C)(C)CC(=O)C=C[CH]C#N: CC(C)(C)CC(=O)C=C[CH-]C#N, 258.3
- [C]#CCCC(N)O: [C-]#CCCC(N)O, 327.8
- C#CCCC([NH])O: C#CCCC([NH-])O, 159.0
- C#CCCC(N)[O]: C#CCCC(N)[O-], 231.3